Computed bond dissociation enthalpy by substituent (gas phase, 298.15 K, ±1.9 kJ/mol)

substituent: molecule | product | bond dissociation enthalpy (kJ/mol)
- 2-furyl: 2-cyclopropylfuran, c1coc(C2CC2)c1 | [CH]1CC1c1ccco1 + [H] | 452
- phenyl: cyclopropylbenzene, c1ccc(C2CC2)cc1 | [CH]1CC1c1ccccc1 + [H] | 453
- 4-chlorophenyl: (4-chlorophenyl)cyclopropane, Clc1ccc(C2CC2)cc1 | Clc1ccc(C2[CH]C2)cc1 + [H] | 453
- 4-pyridyl: (4-pyridyl)cyclopropane, c1cc(C2CC2)ccn1 | [CH]1CC1c1ccncc1 + [H] | 454
- hydroxy: hydroxycyclopropane, OC1CC1 | OC1[CH]C1 + [H] | 455
- 2-hydroxyethyl: (2-hydroxyethyl)cyclopropane, OCCC1CC1 | OCCC1[CH]C1 + [H] | 455
- methoxymethyl: methoxymethylcyclopropane, COCC1CC1 | COCC1[CH]C1 + [H] | 455
- propynyl: propynylcyclopropane, CC#CC1CC1 | CC#CC1[CH]C1 + [H] | 455
- cyanomethyl: cyanomethylcyclopropane, N#CCC1CC1 | N#CCC1[CH]C1 + [H] | 457
- fluoromethyl: fluoromethylcyclopropane, FCC1CC1 | FCC1[CH]C1 + [H] | 457
- acetyl: acetylcyclopropane, CC(=O)C1CC1 | CC(=O)C1[CH]C1 + [H] | 458
- cyano: cyanocyclopropane, N#CC1CC1 | N#CC1[CH]C1 + [H] | 459